Calculated conformers (isolated molecules, atoms numbered as in the SMILES, hydrogens last, ±0.1 kcal/mol)

CP(C)c1cc2c(CNc3nnn[nH]3)cc([N+](=O)[O-])nc2nn1:

| conformer | shape | ΔE (kcal/mol) |
| --- | --- | --- |
| 1 | C1-P2-C4-C5 -132°; C6-C7-C8-N9 -71°; C7-C8-N9-C10 124°; C8-N9-C10-N11 -13°; C15-C16-N17-O18 -3° | 0.00 |
| 2 | C1-P2-C4-C5 127°; C6-C7-C8-N9 69°; C7-C8-N9-C10 -167°; C8-N9-C10-N11 14°; C15-C16-N17-O18 4° | 1.88 |
| 3 | C1-P2-C4-C5 -131°; C6-C7-C8-N9 -66°; C7-C8-N9-C10 -77°; C8-N9-C10-N11 4°; C15-C16-N17-O18 -164° | 1.96 |
| 4 | C1-P2-C4-C5 -125°; C6-C7-C8-N9 146°; C7-C8-N9-C10 -77°; C8-N9-C10-N11 6°; C15-C16-N17-O18 5° | 2.17 |

CP(C)c1cc2c(Oc3cc[nH]c3)c(Br)ccc2nc1/C=N/O:

| conformer | shape | ΔE (kcal/mol) |
| --- | --- | --- |
| 1 | C1-P2-C4-C5 -99°; C6-C7-O8-C9 -81°; C7-O8-C9-C10 171°; N19-C20-C21-N22 166°; C21-N22-O23-H38 -179° | 0.00 |
| 2 | C1-P2-C4-C5 -100°; C6-C7-O8-C9 -78°; C7-O8-C9-C10 170°; N19-C20-C21-N22 167°; C21-N22-O23-H38 -179° | 0.00 |
| 3 | C1-P2-C4-C5 -1°; C6-C7-O8-C9 77°; C7-O8-C9-C10 -169°; N19-C20-C21-N22 167°; C21-N22-O23-H38 -179° | 0.07 |
| 4 | C1-P2-C4-C5 1°; C6-C7-O8-C9 -70°; C7-O8-C9-C10 -22°; N19-C20-C21-N22 -168°; C21-N22-O23-H38 178° | 0.43 |

CP(C)c1cc2c(c(C(F)(F)F)c1)CCOCC2:

| conformer | shape | ΔE (kcal/mol) |
| --- | --- | --- |
| 1 | C1-P2-C4-C5 -128°; C7-C8-C9-F10 -179° | 0.00 |
| 2 | C1-P2-C4-C5 -51°; C7-C8-C9-F10 179° | 0.22 |
| 3 | C1-P2-C4-C5 12°; C7-C8-C9-F10 173° | 4.14 |
| 4 | C1-P2-C4-C5 -50°; C7-C8-C9-F10 -172° | 4.18 |
| 5 | C1-P2-C4-C5 -148°; C7-C8-C9-F10 -68° | 4.40 |

CP(C)c1cc2c(c3c(C(F)F)ncnc13)CCN[C@H]2[N+](=O)[O-]:

| conformer | shape | ΔE (kcal/mol) |
| --- | --- | --- |
| 1 | C1-P2-C4-C5 11°; C8-C9-C10-F11 -70°; N19-C20-N21-O22 -16° | 0.00 |
| 2 | C1-P2-C4-C5 -133°; C8-C9-C10-F11 -74°; N19-C20-N21-O22 -24° | 1.86 |
| 3 | C1-P2-C4-C5 12°; C8-C9-C10-F11 -44°; N19-C20-N21-O22 -142° | 3.76 |

CP(C)c1cc2c(cn1)[C@H](C#Cc1ccc3[nH]cnc3c1)OCC2:

| conformer | shape | ΔE (kcal/mol) |
| --- | --- | --- |
| 1 | C1-P2-C4-C5 -132° | 0.00 |
| 2 | C1-P2-C4-C5 -130° | 0.01 |
| 3 | C1-P2-C4-C5 -131° | 0.13 |
| 4 | C1-P2-C4-C5 -132° | 0.35 |
| 5 | C1-P2-C4-C5 -175° | 0.73 |

CP(C)c1cc2c(nn1)CCC2:

| conformer | shape | ΔE (kcal/mol) |
| --- | --- | --- |
| 1 | C1-P2-C4-C5 130° | 0.00 |
| 2 | C1-P2-C4-C5 -164° | 0.34 |
| 3 | C1-P2-C4-C5 -51° | 2.76 |